Conformers (calculated, gas phase, atoms numbered as in the SMILES, hydrogens last, from a machine-learned potential, ±0.4 kJ/mol)

**O=C(/C=C\CCc1ccccc1)CCl**

conformer	shape	relative energy (kJ/mol)
1	O1-C2-C3-C4 38°; C3-C4-C5-C6 99°; C4-C5-C6-C7 -63°; C5-C6-C7-C8 108°; O1-C2-C13-Cl14 125°	0.0
2	O1-C2-C3-C4 41°; C3-C4-C5-C6 99°; C4-C5-C6-C7 -62°; C5-C6-C7-C8 110°; O1-C2-C13-Cl14 4°	0.2
3	O1-C2-C3-C4 -11°; C3-C4-C5-C6 84°; C4-C5-C6-C7 -176°; C5-C6-C7-C8 78°; O1-C2-C13-Cl14 -125°	2.2
4	O1-C2-C3-C4 22°; C3-C4-C5-C6 108°; C4-C5-C6-C7 -61°; C5-C6-C7-C8 113°; O1-C2-C13-Cl14 -133°	2.5
5	O1-C2-C3-C4 -9°; C3-C4-C5-C6 86°; C4-C5-C6-C7 59°; C5-C6-C7-C8 80°; O1-C2-C13-Cl14 -121°	3.4

**O=C(/C=C/CCc1ccccc1)CS**

conformer	shape	relative energy (kJ/mol)
1	O1-C2-C3-C4 170°; C3-C4-C5-C6 -125°; C4-C5-C6-C7 57°; C5-C6-C7-C8 -112°; O1-C2-C13-S14 100°	0.0
2	O1-C2-C3-C4 178°; C3-C4-C5-C6 -118°; C4-C5-C6-C7 60°; C5-C6-C7-C8 76°; O1-C2-C13-S14 0°	1.6
3	O1-C2-C3-C4 -177°; C3-C4-C5-C6 119°; C4-C5-C6-C7 -180°; C5-C6-C7-C8 90°; O1-C2-C13-S14 96°	2.5
4	O1-C2-C3-C4 180°; C3-C4-C5-C6 -116°; C4-C5-C6-C7 -179°; C5-C6-C7-C8 -93°; O1-C2-C13-S14 3°	2.7
5	O1-C2-C3-C4 -180°; C3-C4-C5-C6 1°; C4-C5-C6-C7 -179°; C5-C6-C7-C8 84°; O1-C2-C13-S14 4°	3.2

**O=C(/C=C\CCc1ccccc1)CS**

conformer	shape	relative energy (kJ/mol)
1	O1-C2-C3-C4 39°; C3-C4-C5-C6 99°; C4-C5-C6-C7 -62°; C5-C6-C7-C8 -68°; O1-C2-C13-S14 5°	0.0
2	O1-C2-C3-C4 39°; C3-C4-C5-C6 100°; C4-C5-C6-C7 -63°; C5-C6-C7-C8 108°; O1-C2-C13-S14 106°	1.7
3	O1-C2-C3-C4 17°; C3-C4-C5-C6 -89°; C4-C5-C6-C7 -59°; C5-C6-C7-C8 99°; O1-C2-C13-S14 104°	4.3

**O=C(/C=C/CCl)CC1CC1**

conformer	shape	relative energy (kJ/mol)
1	O1-C2-C3-C4 0°; C3-C4-C5-Cl6 1°; O1-C2-C7-C8 8°; C2-C7-C8-C9 89°	0.0
2	O1-C2-C3-C4 175°; C3-C4-C5-Cl6 -119°; O1-C2-C7-C8 102°; C2-C7-C8-C9 -146°	0.2
3	O1-C2-C3-C4 -177°; C3-C4-C5-Cl6 121°; O1-C2-C7-C8 -6°; C2-C7-C8-C9 -88°	0.4
4	O1-C2-C3-C4 179°; C3-C4-C5-Cl6 121°; O1-C2-C7-C8 99°; C2-C7-C8-C9 -146°	0.9
5	O1-C2-C3-C4 2°; C3-C4-C5-Cl6 0°; O1-C2-C7-C8 113°; C2-C7-C8-C9 92°	1.0

**O=C(/C=C\CCl)CC1CC1**

conformer	shape	relative energy (kJ/mol)
1	O1-C2-C3-C4 -17°; C3-C4-C5-Cl6 -142°; O1-C2-C7-C8 10°; C2-C7-C8-C9 157°	0.0
2	O1-C2-C3-C4 17°; C3-C4-C5-Cl6 146°; O1-C2-C7-C8 7°; C2-C7-C8-C9 160°	0.3
3	O1-C2-C3-C4 19°; C3-C4-C5-Cl6 148°; O1-C2-C7-C8 -110°; C2-C7-C8-C9 77°	0.5
4	O1-C2-C3-C4 -18°; C3-C4-C5-Cl6 -151°; O1-C2-C7-C8 -107°; C2-C7-C8-C9 -162°	1.4

**O=C(/C=C/CF)CC(F)(F)F**

conformer	shape	relative energy (kJ/mol)
1	O1-C2-C3-C4 3°; C3-C4-C5-F6 1°; O1-C2-C7-C8 -108°; C2-C7-C8-F9 176°	0.0
2	O1-C2-C3-C4 179°; C3-C4-C5-F6 -2°; O1-C2-C7-C8 -93°; C2-C7-C8-F9 -64°	2.8
3	O1-C2-C3-C4 -180°; C3-C4-C5-F6 0°; O1-C2-C7-C8 0°; C2-C7-C8-F9 61°	4.7
4	O1-C2-C3-C4 -2°; C3-C4-C5-F6 128°; O1-C2-C7-C8 -107°; C2-C7-C8-F9 56°	5.8